Conformers (computed, gas phase, atoms numbered as in the SMILES, hydrogens last, ±0.1 kcal/mol)

**NC(=O)CC(=O)CCl**

| conformer | shape | ΔE (kcal/mol) |
| --- | --- | --- |
| 1 | H9-N1-C2-O3 -169°; N1-C2-C4-C5 -39°; C2-C4-C5-O6 42°; C4-C5-C7-Cl8 66°; hydrogen bond N1-H···O6 2.03 Å | 0.00 |
| 2 | H9-N1-C2-O3 -169°; N1-C2-C4-C5 -44°; C2-C4-C5-O6 50°; C4-C5-C7-Cl8 61°; hydrogen bond N1-H···O6 2.06 Å | 0.02 |
| 3 | H9-N1-C2-O3 -9°; N1-C2-C4-C5 -44°; C2-C4-C5-O6 45°; C4-C5-C7-Cl8 -176°; hydrogen bond N1-H···O6 2.05 Å | 0.07 |
| 4 | H9-N1-C2-O3 173°; N1-C2-C4-C5 130°; C2-C4-C5-O6 -101°; C4-C5-C7-Cl8 65° | 0.20 |

14
NC(=O)CC(=O)CCl conformer 1, 0.00 kcal/mol
N -1.763 -1.225 -0.781
C -1.694 -0.010 -0.192
O -2.642 0.549 0.320
C -0.341 0.691 -0.269
C 0.893 -0.163 -0.098
O 1.023 -1.256 -0.607
C 2.025 0.428 0.716
Cl 1.487 0.621 2.401
H -0.915 -1.704 -1.032
H -2.623 -1.733 -0.684
H -0.265 1.131 -1.269
H -0.360 1.504 0.451
H 2.874 -0.246 0.699
H 2.300 1.413 0.345

14
NC(=O)CC(=O)CCl conformer 2, 0.02 kcal/mol
N -1.796 0.076 -1.378
C -1.159 -0.944 -0.758
O -1.224 -2.101 -1.116
C -0.387 -0.565 0.505
C 0.433 0.701 0.423
O -0.016 1.750 0.014
C 1.862 0.638 0.918
Cl 2.767 -0.559 -0.038
H -1.565 1.025 -1.136
H -2.242 -0.126 -2.254
H 0.223 -1.421 0.773
H -1.125 -0.400 1.295
H 1.896 0.319 1.958
H 2.332 1.607 0.795

14
NC(=O)CC(=O)CCl conformer 3, 0.07 kcal/mol
N 1.279 -1.728 -0.806
C 1.096 -0.462 -1.244
O 1.338 -0.091 -2.375
C 0.624 0.536 -0.190
C -0.482 0.061 0.729
O -0.480 -1.026 1.255
C -1.580 1.080 0.944
Cl -2.802 0.556 2.095
H 1.509 -2.422 -1.494
H 0.871 -2.006 0.072
H 1.480 0.769 0.449
H 0.345 1.446 -0.715
H -1.139 2.011 1.295
H -2.060 1.278 -0.014

14
NC(=O)CC(=O)CCl conformer 4, 0.20 kcal/mol
N -0.657 -2.047 1.238
C -0.257 -0.778 0.991
O -0.454 0.138 1.767
C 0.482 -0.573 -0.322
C -0.145 0.586 -1.074
O -0.910 0.400 -1.990
C 0.191 1.984 -0.606
Cl 1.933 2.288 -0.852
H -0.583 -2.767 0.547
H -1.188 -2.219 2.072
H 0.443 -1.453 -0.959
H 1.519 -0.342 -0.077
H -0.365 2.706 -1.193
H -0.010 2.076 0.457

**CS(=O)(=O)[C@@H]1C=C1Oc1ccccc1**

| conformer | shape | ΔE (kcal/mol) |
| --- | --- | --- |
| 1 | C1-S2-C5-C6 -73°; C6-C7-O8-C9 179°; C7-O8-C9-C10 57° | 0.00 |
| 2 | C1-S2-C5-C6 138°; C6-C7-O8-C9 1°; C7-O8-C9-C10 -165° | 0.56 |
| 3 | C1-S2-C5-C6 2°; C6-C7-O8-C9 160°; C7-O8-C9-C10 50° | 2.55 |

**c1ncc2c(n1)SCCCCC2**

| conformer | shape | ΔE (kcal/mol) |
| --- | --- | --- |
| 1 | differs in other angles | 0.00 |
| 2 | differs in other angles | 3.77 |
| 3 | differs in other angles | 4.00 |
| 4 | differs in other angles | 4.02 |
| 5 | differs in other angles | 4.26 |

**N[C@@H](C=O)C(=O)Nc1ccc(Cl)c([C@H](O)C(F)F)c1**

| conformer | shape | ΔE (kcal/mol) |
| --- | --- | --- |
| 1 | H20-N1-C2-C3 8°; N1-C2-C3-O4 -8°; N1-C2-C5-O6 175°; C2-C5-N7-C8 -180°; C5-N7-C8-C9 3°; hydrogen bond N1-H···O4 2.15 Å; hydrogen bond N7-H···N1 2.08 Å | 0.00 |
| 2 | H20-N1-C2-C3 129°; N1-C2-C3-O4 -8°; N1-C2-C5-O6 175°; C2-C5-N7-C8 179°; C5-N7-C8-C9 2°; hydrogen bond N1-H···O4 2.15 Å; hydrogen bond N7-H···N1 2.07 Å | 0.71 |
| 3 | H20-N1-C2-C3 11°; N1-C2-C3-O4 -8°; N1-C2-C5-O6 174°; C2-C5-N7-C8 -179°; C5-N7-C8-C9 177°; hydrogen bond N1-H···O4 2.15 Å; hydrogen bond N7-H···N1 2.08 Å | 1.26 |
| 4 | H20-N1-C2-C3 131°; N1-C2-C3-O4 -9°; N1-C2-C5-O6 174°; C2-C5-N7-C8 -180°; C5-N7-C8-C9 179°; hydrogen bond N1-H···O4 2.15 Å; hydrogen bond N7-H···N1 2.07 Å | 1.99 |
| 5 | H20-N1-C2-C3 10°; N1-C2-C3-O4 -8°; N1-C2-C5-O6 174°; C2-C5-N7-C8 180°; C5-N7-C8-C9 1°; hydrogen bond N1-H···O4 2.15 Å; hydrogen bond N7-H···N1 2.07 Å | 2.82 |

**C1CC[C@@H]2CNC[C@@H]2OC1**

| conformer | shape | ΔE (kcal/mol) |
| --- | --- | --- |
| 1 | differs in other angles | 0.00 |
| 2 | differs in other angles | 0.00 |
| 3 | differs in other angles | 1.66 |
| 4 | differs in other angles | 4.74 |
| 5 | differs in other angles | 5.74 |

**CC#CCC(=O)/C=C(/O)OC**

| conformer | shape | ΔE (kcal/mol) |
| --- | --- | --- |
| 1 | C3-C4-C5-O6 132°; C4-C5-C7-C8 175°; C7-C8-O9-H18 170°; C7-C8-O10-C11 -31° | 0.00 |
| 2 | C3-C4-C5-O6 -116°; C4-C5-C7-C8 8°; C7-C8-O9-H18 7°; C7-C8-O10-C11 -146° | 0.31 |
| 3 | C3-C4-C5-O6 -116°; C4-C5-C7-C8 8°; C7-C8-O9-H18 7°; C7-C8-O10-C11 -146° | 0.32 |
| 4 | C3-C4-C5-O6 117°; C4-C5-C7-C8 -8°; C7-C8-O9-H18 -7°; C7-C8-O10-C11 147° | 0.33 |
| 5 | C3-C4-C5-O6 0°; C4-C5-C7-C8 0°; C7-C8-O9-H18 1°; C7-C8-O10-C11 -179° | 1.55 |